Calculated positions (Å), relaxed molecules. Atoms in the order of the SMILES, hydrogens last

atom x y z
N1 -1.560 0.082 2.967
C2 -0.823 -0.067 2.088
C3 0.100 -0.254 0.968
C4 0.674 1.039 0.431
C5 0.707 1.031 -0.900
C6 0.151 -0.244 -1.474
C7 -0.583 -0.868 -0.276
H8 0.909 -0.897 1.326
H9 1.044 1.823 1.076
H10 1.119 1.824 -1.507
H11 0.962 -0.885 -1.830
H12 -0.515 -0.073 -2.318
H13 -0.554 -1.955 -0.265
H14 -1.626 -0.557 -0.285

Bonds of each atom but hydrogen, with their lengths:
N1: C2 1.157
C2: N1 1.157, C3 1.463
C3: C2 1.463, C4 1.513, C7 1.546, H8 1.094
C4: C3 1.513, C5 1.331, H9 1.081
C5: C4 1.331, C6 1.505, H10 1.080
C6: C5 1.505, C7 1.537, H11 1.093, H12 1.089
C7: C3 1.546, C6 1.537, H13 1.087, H14 1.088

Double bond: C4=C5
Triple bond: N1#C2

SMILES: N#C[C@@H]1C=CCC1

---

atom x y z
C1 1.461 0.514 -0.722
C2 -0.048 0.352 -0.813
C3 -0.675 -0.234 0.442
O4 -2.057 -0.421 0.312
O5 -0.372 0.627 1.502
C6 -0.130 -1.593 0.713
N7 0.343 -2.625 0.930
H8 1.946 -0.447 -0.552
H9 1.730 1.181 0.092
H10 1.850 0.926 -1.651
H11 -0.527 1.322 -0.966
H12 -0.324 -0.295 -1.645
H13 -2.433 0.428 0.058
H14 -0.764 0.264 2.301

Bonds of each atom but hydrogen, with their lengths:
C1: C2 1.520, H8 1.090, H9 1.086, H10 1.088
C2: C1 1.520, C3 1.520, H11 1.093, H12 1.089
C3: C2 1.520, O4 1.401, O5 1.399, C6 1.489
O4: C3 1.401, H13 0.963
O5: C3 1.399, H14 0.961
C6: C3 1.489, N7 1.156
N7: C6 1.156

Triple bond: C6#N7

SMILES: CCC(O)(O)C#N

---

atom x y z
C1 0.417 -1.454 1.750
S2 1.927 -0.798 1.038
O3 2.137 -1.519 -0.238
C4 1.292 0.865 0.607
C5 0.066 0.837 -0.230
C6 -0.079 0.325 -1.491
C7 -1.419 0.392 -1.957
C8 -2.268 0.948 -1.043
S9 -1.441 1.394 0.387
H10 -0.361 -1.454 0.989
H11 0.128 -0.856 2.613
H12 0.646 -2.471 2.059
H13 1.148 1.400 1.547
H14 2.132 1.317 0.079
H15 0.744 -0.103 -2.042
H16 -1.740 0.045 -2.928
H17 -3.324 1.133 -1.139

Bonds of each atom but hydrogen, with their lengths:
C1: S2 1.794, H10 1.088, H11 1.089, H12 1.087
S2: C1 1.794, O3 1.481, C4 1.832
O3: S2 1.481
C4: S2 1.832, C5 1.485, H13 1.091, H14 1.090
C5: C4 1.485, C6 1.369, S9 1.721
C6: C5 1.369, C7 1.420, H15 1.079
C7: C6 1.420, C8 1.366, H16 1.080
C8: C7 1.366, S9 1.711, H17 1.076
S9: C5 1.721, C8 1.711

Double bond: S2=O3
Aromatic bonds: C5:C6, C5:S9, C6:C7, C7:C8, C8:S9

SMILES: C[S@@](=O)Cc1cccs1

---

atom x y z
C1 -2.074 0.954 1.796
Si2 -0.360 1.479 1.294
C3 -0.118 3.305 1.597
C4 0.926 0.488 2.213
C5 -0.113 1.199 -0.569
C6 -0.269 -0.222 -0.961
O7 -1.546 -0.588 -1.086
C8 0.793 -1.054 -1.110
S9 0.651 -2.733 -1.450
C10 1.167 -2.921 -3.128
O11 1.570 -3.475 -0.642
O12 -0.759 -3.072 -1.411
H13 -2.236 1.148 2.857
H14 -2.834 1.499 1.233
H15 -2.231 -0.109 1.616
H16 -0.840 3.898 1.035
H17 -0.248 3.540 2.654
H18 0.882 3.627 1.306
H19 0.813 0.620 3.290
H20 0.835 -0.576 1.995
H21 1.936 0.799 1.943
H22 0.881 1.558 -0.835
H23 -0.852 1.795 -1.108
H24 -1.570 -1.555 -1.237
H25 1.798 -0.694 -0.957
H26 0.506 -2.347 -3.770
H27 2.196 -2.583 -3.216
H28 1.098 -3.984 -3.351

Bonds of each atom but hydrogen, with their lengths:
C1: Si2 1.862, H13 1.091, H14 1.092, H15 1.090
Si2: C1 1.862, C3 1.867, C4 1.866, C5 1.900
C3: Si2 1.867, H16 1.090, H17 1.091, H18 1.090
C4: Si2 1.866, H19 1.091, H20 1.090, H21 1.091
C5: Si2 1.900, C6 1.482, H22 1.090, H23 1.092
C6: C5 1.482, O7 1.334, C8 1.357
O7: C6 1.334, H24 0.979
C8: C6 1.357, S9 1.719, H25 1.078
S9: C8 1.719, C10 1.766, O11 1.431, O12 1.451
C10: S9 1.766, H26 1.086, H27 1.087, H28 1.088
O11: S9 1.431
O12: S9 1.451

Double bonds: C6=C8, S9=O11, S9=O12

C6=C8 Z: O7 and S9 on the same side

SMILES: C[Si](C)(C)C/C(O)=C/S(C)(=O)=O

---

atom x y z
O1 0.328 -0.785 1.327
C2 0.460 -0.427 0.197
C3 0.708 0.980 -0.278
C4 0.341 2.002 0.772
C5 0.415 3.498 0.392
C6 -0.856 3.723 1.241
C7 -1.149 2.212 1.115
O8 0.416 -1.263 -0.895
N9 0.324 -2.619 -0.527
C10 0.084 -3.335 -1.547
C11 -0.024 -4.810 -1.347
O12 0.204 -5.213 -0.024
H13 0.147 1.145 -1.200
H14 1.766 1.048 -0.540
H15 0.903 1.813 1.687
H16 1.315 4.049 0.651
H17 0.205 3.633 -0.670
H18 -0.601 3.991 2.265
H19 -1.601 4.420 0.866
H20 -1.549 1.684 1.978
H21 -1.776 2.006 0.246
H22 -0.049 -2.909 -2.538
H23 -1.022 -5.125 -1.671
H24 0.695 -5.302 -2.010
H25 0.313 -4.417 0.509

Bonds of each atom but hydrogen, with their lengths:
O1: C2 1.193
C2: O1 1.193, C3 1.506, O8 1.376
C3: C2 1.506, C4 1.511, H13 1.092, H14 1.092
C4: C3 1.511, C5 1.545, C7 1.543, H15 1.090
C5: C4 1.545, C6 1.545, H16 1.087, H17 1.091
C6: C5 1.545, C7 1.544, H18 1.089, H19 1.087
C7: C4 1.543, C6 1.544, H20 1.088, H21 1.091
O8: C2 1.376, N9 1.408
N9: O8 1.408, C10 1.269
C10: N9 1.269, C11 1.492, H22 1.087
C11: C10 1.492, O12 1.402, H23 1.096, H24 1.095
O12: C11 1.402, H25 0.964

Double bonds: O1=C2, N9=C10

N9=C10 E: O8 and C11 on opposite sides

SMILES: O=C(CC1CCC1)O/N=C/CO

---

atom x y z
C1 -2.822 2.484 0.797
C2 -2.143 1.340 0.836
C3 -0.764 1.145 0.282
C4 -0.601 -0.145 -0.521
C5 -1.400 -0.189 -1.795
C6 -2.040 0.827 -2.373
C7 0.867 -0.412 -0.879
C8 1.775 -0.669 0.331
C9 1.321 -1.851 1.134
C10 0.991 -1.789 2.421
C11 3.203 -0.873 -0.136
F12 3.325 -1.951 -0.923
F13 4.041 -1.040 0.892
F14 3.648 0.178 -0.838
H15 -3.806 2.571 1.235
H16 -2.410 3.366 0.322
H17 -2.591 0.475 1.317
H18 -0.474 2.008 -0.322
H19 -0.070 1.109 1.126
H20 -0.944 -0.973 0.109
H21 -1.408 -1.155 -2.291
H22 -2.082 1.810 -1.929
H23 -2.557 0.687 -3.311
H24 1.251 0.438 -1.448
H25 0.918 -1.282 -1.537
H26 1.814 0.211 0.974
H27 1.250 -2.792 0.599
H28 1.054 -0.861 2.974
H29 0.654 -2.665 2.956

Bonds of each atom but hydrogen, with their lengths:
C1: C2 1.331, H15 1.081, H16 1.083
C2: C1 1.331, C3 1.499, H17 1.086
C3: C2 1.499, C4 1.528, H18 1.093, H19 1.093
C4: C3 1.528, C5 1.504, C7 1.534, H20 1.096
C5: C4 1.504, C6 1.333, H21 1.086
C6: C5 1.333, H22 1.079, H23 1.080
C7: C4 1.534, C8 1.534, H24 1.093, H25 1.092
C8: C7 1.534, C9 1.499, C11 1.516, H26 1.091
C9: C8 1.499, C10 1.330, H27 1.085
C10: C9 1.330, H28 1.082, H29 1.080
C11: C8 1.516, F12 1.340, F13 1.337, F14 1.340
F12: C11 1.340
F13: C11 1.337
F14: C11 1.340

Double bonds: C1=C2, C5=C6, C9=C10

C4 [C@@H]: H20, C5, C7 clockwise seen from C3
C8 [C@@H]: H26, C9, C11 clockwise seen from C7

SMILES: C=CC[C@@H](C=C)C[C@@H](C=C)C(F)(F)F

---

atom x y z
O1 -1.639 -0.597 2.631
C2 -1.023 -0.908 1.653
C3 0.471 -1.067 1.595
C4 1.129 -0.356 2.768
O5 0.827 -0.955 4.010
O6 -1.742 -1.028 0.475
C7 -1.267 -1.742 -0.600
O8 -0.534 -2.680 -0.494
C9 -1.833 -1.199 -1.882
C10 -1.748 0.331 -1.956
C11 -0.405 0.862 -1.522
C12 -0.317 1.798 -0.493
C13 0.918 2.261 -0.052
C14 2.089 1.787 -0.634
C15 2.013 0.852 -1.662
C16 0.776 0.396 -2.103
H17 0.843 -0.677 0.647
H18 0.702 -2.131 1.622
H19 0.849 0.702 2.763
H20 2.209 -0.415 2.651
H21 -0.123 -0.869 4.126
H22 -2.874 -1.517 -1.955
H23 -1.284 -1.679 -2.688
H24 -2.519 0.766 -1.324
H25 -1.963 0.634 -2.982
H26 -1.225 2.159 -0.026
H27 0.966 2.988 0.747
H28 3.051 2.140 -0.291
H29 2.918 0.478 -2.121
H30 0.733 -0.336 -2.900

Bonds of each atom but hydrogen, with their lengths:
O1: C2 1.197
C2: O1 1.197, C3 1.504, O6 1.385
C3: C2 1.504, C4 1.521, H17 1.090, H18 1.089
C4: C3 1.521, O5 1.412, H19 1.094, H20 1.088
O5: C4 1.412, H21 0.961
O6: C2 1.385, C7 1.375
C7: O6 1.375, O8 1.195, C9 1.503
O8: C7 1.195
C9: C7 1.503, C10 1.534, H22 1.091, H23 1.087
C10: C9 1.534, C11 1.508, H24 1.088, H25 1.091
C11: C10 1.508, C12 1.394, C16 1.396
C12: C11 1.394, C13 1.391, H26 1.083
C13: C12 1.391, C14 1.391, H27 1.081
C14: C13 1.391, C15 1.392, H28 1.081
C15: C14 1.392, C16 1.390, H29 1.081
C16: C11 1.396, C15 1.390, H30 1.083

Double bonds: O1=C2, C7=O8
Aromatic bonds: C11:C12, C11:C16, C12:C13, C13:C14, C14:C15, C15:C16

SMILES: O=C(CCO)OC(=O)CCc1ccccc1

---

atom x y z
O1 -0.179 1.513 -1.247
C2 0.731 0.856 -0.429
N3 0.927 -0.546 -0.711
C4 0.289 -0.154 0.561
C5 -1.153 -0.503 0.704
Cl6 -1.343 -2.218 1.174
H7 -0.323 0.940 -2.004
H8 1.588 1.469 -0.187
H9 1.887 -0.833 -0.576
H10 0.880 -0.253 1.463
H11 -1.682 -0.365 -0.232
H12 -1.624 0.090 1.482

Bonds of each atom but hydrogen, with their lengths:
O1: C2 1.389, H7 0.960
C2: O1 1.389, N3 1.443, C4 1.482, H8 1.081
N3: C2 1.443, C4 1.476, H9 1.011
C4: C2 1.482, N3 1.476, C5 1.491, H10 1.083
C5: C4 1.491, Cl6 1.788, H11 1.084, H12 1.086
Cl6: C5 1.788

SMILES: O[C@@H]1N[C@@H]1CCl